# Geometry and vibrations of O/N=C\c1cncnc1, C5H5N3O (calculated, isolated molecules, Å, at the energy minimum)

14
C5H5N3O
H 1.4087 -1.9988 0.2680
C -2.0762 0.9739 1.0692
N -1.4242 1.5657 0.0704
H -0.4215 -1.7370 1.6410
O 1.9399 0.2972 -1.8904
C 0.0874 -0.2845 0.1329
N 2.1347 -0.8864 -1.1805
H 0.1835 1.4150 -1.2042
C 1.2469 -1.0767 -0.2774
C -0.3448 0.9375 -0.3965
C -0.6889 -0.7943 1.1765
H 2.6720 0.2849 -2.5110
N -1.7674 -0.1836 1.6555
H -2.9502 1.4870 1.4464

Harmonic vibrations (cm^-1): 42, 164, 215, 309, 354, 401, 458, 506, 606, 636, 736, 767, 863, 899, 944, 955, 997, 1020, 1061, 1130, 1200, 1214, 1259, 1356, 1381, 1400, 1450, 1470, 1595, 1625, 1695, 3158, 3170, 3197, 3252, 3838
Zero-point energy: 271.1 kJ/mol
Entropy at 298.15 K (vibrations below 60 cm^-1 counted as 60): 356.7 J/(mol K)
Rotational constants (GHz): 4.359, 1.150, 0.910